Effects of one substituent, computed (gas phase, 298.15 K, machine-learned potential, ±0.03 eV)

Bond dissociation enthalpy:

| substituent | molecule | product | bond dissociation enthalpy (eV) |
| --- | --- | --- | --- |
| aminomethyl | NCc1cccc(C(=O)NCC(F)(F)F)c1 | NCc1cccc(C(=O)N[CH]C(F)(F)F)c1 + [H] | 4.078 |
| amino | Nc1cccc(C(=O)NCC(F)(F)F)c1 | Nc1cccc(C(=O)N[CH]C(F)(F)F)c1 + [H] | 4.078 |
| vinyl | C=Cc1cccc(C(=O)NCC(F)(F)F)c1 | C=Cc1cccc(C(=O)N[CH]C(F)(F)F)c1 + [H] | 4.083 |
| acetamido | CC(=O)Nc1cccc(C(=O)NCC(F)(F)F)c1 | CC(=O)Nc1cccc(C(=O)N[CH]C(F)(F)F)c1 + [H] | 4.089 |
| fluoro | O=C(NCC(F)(F)F)c1cccc(F)c1 | O=C(N[CH]C(F)(F)F)c1cccc(F)c1 + [H] | 4.093 |
| mercapto | O=C(NCC(F)(F)F)c1cccc(S)c1 | O=C(N[CH]C(F)(F)F)c1cccc(S)c1 + [H] | 4.107 |
| cyano | N#Cc1cccc(C(=O)NCC(F)(F)F)c1 | N#Cc1cccc(C(=O)N[CH]C(F)(F)F)c1 + [H] | 4.110 |
| nitro | O=C(NCC(F)(F)F)c1cccc([N+](=O)[O-])c1 | O=C(N[CH]C(F)(F)F)c1cccc([N+](=O)[O-])c1 + [H] | 4.112 |

| substituent | molecule | product | bond dissociation enthalpy (eV) |
| --- | --- | --- | --- |
| 4-fluorophenyl | NCc1ccc(-c2ccc(F)cc2)cc1 | NCc1c[c]c(-c2ccc(F)cc2)cc1 + [H] | 4.863 |
| 4-methylphenyl | Cc1ccc(-c2ccc(CN)cc2)cc1 | Cc1ccc(-c2[c]cc(CN)cc2)cc1 + [H] | 4.863 |
| methoxy | COc1ccc(CN)cc1 | COc1[c]cc(CN)cc1 + [H] | 4.867 |
| 4-nitrophenyl | NCc1ccc(-c2ccc([N+](=O)[O-])cc2)cc1 | NCc1c[c]c(-c2ccc([N+](=O)[O-])cc2)cc1 + [H] | 4.868 |
| 2-oxopropyl | CC(=O)Cc1ccc(CN)cc1 | CC(=O)Cc1[c]cc(CN)cc1 + [H] | 4.870 |
| benzyl | NCc1ccc(Cc2ccccc2)cc1 | NCc1c[c]c(Cc2ccccc2)cc1 + [H] | 4.873 |
| mercapto | NCc1ccc(S)cc1 | NCc1c[c]c(S)cc1 + [H] | 4.879 |
| amino | NCc1ccc(N)cc1 | NCc1c[c]c(N)cc1 + [H] | 4.900 |

Oxime formation with NO:

| substituent | molecule | product | reaction enthalpy (eV) |
| --- | --- | --- | --- |
| 4-(trifluoromethyl)phenyl | O=C1C=CC=CC1c1ccc(C(F)(F)F)cc1 | ON=C1C=CC=CC1c1ccc(C(F)(F)F)cc1 + O | -0.551 |
| H | O=C1C=CC=CC1 | ON=C1C=CC=CC1 + O | -0.551 |
| 4-fluorophenyl | O=C1C=CC=CC1c1ccc(F)cc1 | ON=C1C=CC=CC1c1ccc(F)cc1 + O | -0.543 |
| difluoromethyl | O=C1C=CC=CC1C(F)F | ON=C1C=CC=CC1C(F)F + O | -0.522 |
| vinyl | C=CC1C=CC=CC1=O | C=CC1C=CC=CC1=NO + O | -0.515 |
| cyclopropyl | O=C1C=CC=CC1C1CC1 | ON=C1C=CC=CC1C1CC1 + O | -0.501 |
| 2-hydroxyethyl | O=C1C=CC=CC1CCO | OCCC1C=CC=CC1=NO + O | -0.450 |
| carboxymethyl | O=C(O)CC1C=CC=CC1=O | O=C(O)CC1C=CC=CC1=NO + O | -0.441 |